## Calculated bond dissociation enthalpy by substituent (isolated molecules, 298.15 K, ±0.5 kcal/mol)

substituent,molecule,product,bond dissociation enthalpy (kcal/mol)
4-methylphenyl,Cc1ccc(CC(Cl)C2CCC2)cc1,Cc1ccc([CH]C(Cl)C2CCC2)cc1 + [H],87.9
4-nitrophenyl,O=[N+]([O-])c1ccc(CC(Cl)C2CCC2)cc1,O=[N+]([O-])c1ccc([CH]C(Cl)C2CCC2)cc1 + [H],89.7
methoxycarbonyl,COC(=O)CC(Cl)C1CCC1,COC(=O)[CH]C(Cl)C1CCC1 + [H],95.0
carboxy,O=C(O)CC(Cl)C1CCC1,O=C(O)[CH]C(Cl)C1CCC1 + [H],95.7
trimethylsilyl,C[Si](C)(C)CC(Cl)C1CCC1,C[Si](C)(C)[CH]C(Cl)C1CCC1 + [H],97.4
H,CC(Cl)C1CCC1,[CH2]C(Cl)C1CCC1 + [H],101.6

substituent,molecule,product,bond dissociation enthalpy (kcal/mol)
methoxymethyl,COCC(CO)(OC)OC,[CH2]OC(CO)(COC)OC + [H],94.5
H,COC(CO)OC,[CH2]OC(CO)OC + [H],96.5
cyclobutyl,COC(CO)(OC)C1CCC1,[CH2]OC(CO)(OC)C1CCC1 + [H],96.7
methyl,COC(C)(CO)OC,[CH2]OC(C)(CO)OC + [H],96.7
dimethylphosphino,COC(CO)(OC)P(C)C,[CH2]OC(CO)(OC)P(C)C + [H],97.1
cyclopropyl,COC(CO)(OC)C1CC1,[CH2]OC(CO)(OC)C1CC1 + [H],97.4
4-fluorophenyl,COC(CO)(OC)c1ccc(F)cc1,[CH2]OC(CO)(OC)c1ccc(F)cc1 + [H],97.8